**Calculated reaction enthalpies from bond strengths (gas phase, 298.15 K, bond dissociation enthalpies in kJ/mol, ±2 kJ/mol)**

CSc1ccccc1C + methane (C) → CSc1ccc(C)cc1C + hydrogen ([H][H]): ΔH 41.6 kJ/mol
  broken: C-H in CSc1ccccc1C 471.2, C-H in methane (C) 438.0
  formed: C-C in CSc1ccc(C)cc1C 432.2, H-H in hydrogen ([H][H]) 435.4

CSc1ccccc1C#N + methane (C) → dimethyl sulfide (CSC) + benzonitrile (N#Cc1ccccc1): ΔH 18.0 kJ/mol
  broken: S-C in CSc1ccccc1C#N 363.7, C-H in methane (C) 438.0
  formed: S-C in dimethyl sulfide (CSC) 304.5, C-H in benzonitrile (N#Cc1ccccc1) 479.2

CSc1ccccc1C(N)=O + chloromethane (CCl) → methane (C) + CSc1cc(Cl)ccc1C(N)=O: ΔH -20.7 kJ/mol
  broken: H-C in CSc1ccccc1C(N)=O 472.2, C-Cl in chloromethane (CCl) 349.7
  formed: H-C in methane (C) 438.0, C-Cl in CSc1cc(Cl)ccc1C(N)=O 404.6

CSc1ccccc1N + methane (C) → ethane (CC) + Nc1ccccc1S: ΔH 7.0 kJ/mol
  broken: C-S in CSc1ccccc1N 263.4, C-H in methane (C) 438.0
  formed: C-C in ethane (CC) 376.5, S-H in Nc1ccccc1S 317.9